Vibrations (calculated, isolated molecules, harmonic)

**CSCOC(=O)[C@H](N)C(F)(F)F, C5H8F3NO2S**

Harmonic vibrations (cm^-1): 28, 45, 63, 88, 90, 149, 168, 205, 231, 261, 293, 324, 341, 374, 417, 511, 532, 559, 659, 711, 722, 773, 779, 831, 878, 916, 944, 983, 984, 1043, 1144, 1168, 1206, 1212, 1259, 1298, 1316, 1348, 1368, 1377, 1431, 1465, 1478, 1494, 1648, 1817, 3051, 3094, 3095, 3143, 3156, 3168, 3520, 3616
Zero-point energy: 89.7 kcal/mol
Entropy at 298.15 K (vibrations below 60 cm^-1 counted as 60): 480.4 J/(mol K)
Rotational constants (GHz): 1.333, 0.534, 0.447

**CSCOC(=O)[C@H](N)C1CC1, C7H13NO2S**

Harmonic vibrations (cm^-1): 29, 38, 65, 81, 87, 152, 170, 201, 222, 248, 281, 348, 360, 380, 488, 581, 667, 720, 741, 774, 788, 810, 845, 861, 920, 939, 966, 973, 979, 1014, 1043, 1055, 1084, 1087, 1140, 1164, 1184, 1205, 1241, 1262, 1299, 1313, 1348, 1368, 1403, 1428, 1460, 1461, 1478, 1492, 1513, 1675, 1800, 3047, 3066, 3091, 3137, 3150, 3151, 3154, 3163, 3173, 3240, 3252, 3505, 3591
Zero-point energy: 125.7 kcal/mol
Entropy at 298.15 K (vibrations below 60 cm^-1 counted as 60): 474.6 J/(mol K)
Rotational constants (GHz): 1.545, 0.570, 0.478